Computed isomers (isolated molecules, 298.15 K):

C11H10F2O3 (±1.1 kJ/mol)

{"isomer": "O=C(/C=C(\\O)Oc1ccccc1)CC(F)F", "relative_enthalpy_kj_per_mol": 0}
{"isomer": "O=C(/C=C(/O)Oc1ccccc1)CC(F)F", "relative_enthalpy_kj_per_mol": 62}

C16H13N5O (±4 kJ/mol)

{"isomer": "C#Cc1ccc([C@@H](C)c2ccnnn2)cc1Oc1cnc[nH]1", "relative_enthalpy_kj_per_mol": 435}
{"isomer": "O=C(Nc1ccncc1)c1nn[nH]c1/C=C/c1ccccc1", "relative_enthalpy_kj_per_mol": 103}
{"isomer": "O=C(Nc1nccc2c1CCN2)c1cncc2ccncc12", "relative_enthalpy_kj_per_mol": 0}

C5H2BrNS (±1.5 kJ/mol)

{"isomer": "C#Cc1nc(Br)cs1", "relative_enthalpy_kj_per_mol": 142}
{"isomer": "C#Cc1csc(Br)n1", "relative_enthalpy_kj_per_mol": 143}
{"isomer": "N#Cc1ccc(Br)s1", "relative_enthalpy_kj_per_mol": 10}
{"isomer": "N#Cc1cscc1Br", "relative_enthalpy_kj_per_mol": 0}

C6H12F2N2 (±0.8 kJ/mol)

{"isomer": "N[C@@H]1CCCN[C@H]1C(F)F", "relative_enthalpy_kj_per_mol": 2}
{"isomer": "N[C@@H]1CCCN[C@@H]1C(F)F", "relative_enthalpy_kj_per_mol": 0}